Reaction energies, calculated (gas phase, 298.15 K, machine-learned potential, ±0.03 eV)

reaction: type | heat of reaction (eV)
C=CC(Br)OC#N + hydrogen bromide, Br ⇌ N#COC(Br)CCBr: addition of hydrogen bromide to the C=C bond | -0.813
C=CC(Br)OC#N + methane, C ⇌ propene, C=CC + N#COCBr: exchange of groups with methane | 0.255
C=CC(Br)OC#N + water, O ⇌ CC(O)C(Br)OC#N: addition of water to the C=C bond | -0.613
C=CC(Br)OC#N + hydrogen chloride, Cl ⇌ N#COC(Br)CCCl: addition of hydrogen chloride to the C=C bond | -0.721
C=CC(Br)OC#N + hydrogen chloride, Cl ⇌ CC(Cl)C(Br)OC#N: addition of hydrogen chloride to the C=C bond | -0.708
C=CC(Br)OC#N + hydrogen chloride, Cl ⇌ C=CC(Cl)OC#N + hydrogen bromide, Br: exchange of bromine for chlorine | 0.057
C=CC(Br)OC#N + 1,3-butadiene, C=CC=C ⇌ N#COC(Br)C1CC=CCC1: Diels-Alder reaction with 1,3-butadiene | -1.843
C=CC(Br)OC#N + chlorine, ClCl ⇌ C=CC(Cl)(Br)OC#N + hydrogen chloride, Cl: chlorination of a saturated carbon | -1.055
C=Cc1ccc(CN)o1 + hydrogen bromide, Br ⇌ NCc1ccc(CCBr)o1: addition of hydrogen bromide to the C=C bond | -0.589
C=Cc1ccc(CN)o1 + chlorine, ClCl ⇌ C=Cc1oc(CN)cc1Cl + hydrogen chloride, Cl: chlorination of the aromatic ring | -1.170
C=Cc1ccc(CN)o1 + methane, C ⇌ C=Cc1ccc(C)o1 + methylamine, CN: exchange of groups with methane | 0.163
C=Cc1ccc(CN)o1 + water, O ⇌ NCc1ccc(CCO)o1: addition of water to the C=C bond | -0.278
C=Cc1ccc(CN)o1 + hydrogen, [H][H] ⇌ CCc1ccc(CN)o1: hydrogenation of the C=C bond | -1.181
C=Cc1ccc(CN)o1 + chlorine, ClCl ⇌ C=Cc1ccc(C(N)Cl)o1 + hydrogen chloride, Cl: chlorination of a saturated carbon | -1.416
C=Cc1ccc(CN)o1 + 1,3-butadiene, C=CC=C ⇌ NCc1ccc(C2CC=CCC2)o1: Diels-Alder reaction with 1,3-butadiene | -1.584
C=Cc1ccc(CN)o1 + hydrogen chloride, Cl ⇌ CC(Cl)c1ccc(CN)o1: addition of hydrogen chloride to the C=C bond | -0.537
CCc1nc2ccc(C(F)(F)F)cc2[nH]1 + chlorine, ClCl ⇌ CCc1nc2ccc(C(F)(F)F)c(Cl)c2[nH]1 + hydrogen chloride, Cl: chlorination of the aromatic ring | -1.151
CCc1nc2ccc(C(F)(F)F)cc2[nH]1 + chlorine, ClCl ⇌ FC(F)(F)c1ccc2nc(CCCl)[nH]c2c1 + hydrogen chloride, Cl: chlorination of a saturated carbon | -1.260
CCc1nc2ccc(C(F)(F)F)cc2[nH]1 + chlorine, ClCl ⇌ CCc1nc2c(Cl)cc(C(F)(F)F)cc2[nH]1 + hydrogen chloride, Cl: chlorination of the aromatic ring | -1.202
CCc1nc2ccc(C(F)(F)F)cc2[nH]1 + methane, C ⇌ CCc1nc2ccc(C)cc2[nH]1 + fluoroform, FC(F)F: exchange of groups with methane | 0.301
CCc1nc2ccc(C(F)(F)F)cc2[nH]1 + methane, C ⇌ ethane, CC + Cc1nc2ccc(C(F)(F)F)cc2[nH]1: exchange of groups with methane | 0.111
CCc1nc2ccc(C(F)(F)F)cc2[nH]1 + nitric acid, O[N+](=O)[O-] ⇌ CCc1nc2c([N+](=O)[O-])cc(C(F)(F)F)cc2[nH]1 + water, O: nitration of the aromatic ring with nitric acid | -1.065
CCc1nc2ccc(C(F)(F)F)cc2[nH]1 + chlorine, ClCl ⇌ CC(Cl)c1nc2ccc(C(F)(F)F)cc2[nH]1 + hydrogen chloride, Cl: chlorination of a saturated carbon | -1.276
CCc1nc2ccc(C(F)(F)F)cc2[nH]1 + nitric acid, O[N+](=O)[O-] ⇌ CCc1nc2cc([N+](=O)[O-])c(C(F)(F)F)cc2[nH]1 + water, O: nitration of the aromatic ring with nitric acid | -0.978
CN(C)CC(F)P(C)C + chlorine, ClCl ⇌ CN(CCl)CC(F)P(C)C + hydrogen chloride, Cl: chlorination of a saturated carbon | -1.463
CN(C)CC(F)P(C)C + chlorine, ClCl ⇌ CN(C)CC(F)P(C)CCl + hydrogen chloride, Cl: chlorination of a saturated carbon | -1.179
CN(C)CC(F)P(C)C + methane, C ⇌ CCN(C)C + CP(C)CF: exchange of groups with methane | 0.252
CN(C)CC(F)P(C)C + methane, C ⇌ CC(F)P(C)C + trimethylamine, CN(C)C: exchange of groups with methane | 0.122
C=CC(O)C(=O)OCSC + 1,3-butadiene, C=CC=C ⇌ CSCOC(=O)C(O)C1CC=CCC1: Diels-Alder reaction with 1,3-butadiene | -1.781
C=CC(O)C(=O)OCSC + water, O ⇌ CSCOC(=O)C(O)C(C)O: addition of water to the C=C bond | -0.604
C=CC(O)C(=O)OCSC + hydrogen chloride, Cl ⇌ CSCOC(=O)C(O)C(C)Cl: addition of hydrogen chloride to the C=C bond | -0.795
C=CC(O)C(=O)OCSC + hydrogen bromide, Br ⇌ CSCOC(=O)C(O)CCBr: addition of hydrogen bromide to the C=C bond | -0.747
C=CC(O)C(=O)OCSC + hydrogen bromide, Br ⇌ CSCOC(=O)C(O)C(C)Br: addition of hydrogen bromide to the C=C bond | -0.875
C=CC(O)C(=O)OCSC + water, O ⇌ CSCOC(=O)C(O)CCO: addition of water to the C=C bond | -0.463
C=CC(O)C(=O)OCSC + methane, C ⇌ ethylene, C=C + CSCOC(=O)C(C)O: exchange of groups with methane | 0.155
C=CC(O)C(=O)OCSC + bromine, BrBr ⇌ CSCOC(=O)C(O)C(Br)CBr: addition of bromine to the C=C bond | -1.272